Geometry, computed (isolated molecules, Å, at the energy minimum):

21
C9H11N
C -0.861 -1.204 -0.545
H -1.986 2.523 -0.014
C 0.527 -1.511 -0.070
C -1.019 2.205 0.375
H -2.570 -0.005 -0.503
H 1.272 -2.031 -2.050
H 2.540 -1.642 -0.891
H -0.291 2.236 -0.435
C 0.931 -0.655 1.092
C -1.583 -0.180 -0.092
H 0.580 -2.564 0.225
N 1.611 1.093 -2.126
H -1.852 0.808 1.756
C 1.589 0.004 -1.740
H 0.573 0.958 2.369
C 0.203 0.367 1.539
H 1.882 -0.883 1.560
H -1.267 -1.848 -1.318
C -1.109 0.785 0.951
H -0.712 2.912 1.146
C 1.541 -1.366 -1.229
SMILES: C[C@H]1C=C[C@@H](CC#N)C=C1

21
C9H11N
H -1.023 1.324 -1.859
C -0.567 1.381 2.542
N 2.418 -2.515 -2.802
C 1.460 -1.910 -2.571
H 0.779 -1.036 2.147
H -0.294 0.913 3.487
H -1.638 -0.318 1.830
C -0.824 0.320 1.466
H -1.457 1.990 2.707
C 0.569 -0.048 -1.175
H 1.382 0.571 -1.569
H 1.908 -1.308 0.049
C 0.273 -1.118 -2.248
C 1.023 -0.686 0.104
C -0.645 0.810 -0.983
H -0.083 -0.644 -3.163
H 0.247 2.038 2.236
H -2.142 1.598 0.240
H -0.509 -1.787 -1.891
C 0.391 -0.535 1.267
C -1.268 0.959 0.186
SMILES: C[C@H]1C=C[C@H](CC#N)C=C1

18
C8H10
C -0.838 0.406 -0.746
C -0.216 -1.842 0.671
H 0.425 -2.256 -1.358
H 0.876 -3.503 -0.198
C 0.768 -2.429 -0.338
H -1.649 2.168 0.357
C -0.694 1.680 0.160
H -1.852 0.218 -1.102
H 0.058 0.871 2.266
C -0.256 0.708 1.245
H 1.836 4.174 -0.954
C 0.286 2.665 -0.275
H 0.128 -2.027 1.689
H 1.749 -1.969 -0.233
H -0.146 0.392 -1.586
H -1.182 -2.342 0.563
C 1.111 3.467 -0.637
C -0.404 -0.380 0.477
SMILES: C#C[C@@H]1C=C(CC)C1

23
C8H9NO3S2
C 0.185 0.047 -2.389
C -1.048 -0.602 -2.486
H -1.317 0.857 1.789
S -0.909 2.206 3.653
H -2.502 -1.808 -1.473
C 0.905 0.012 -1.201
C -0.840 -1.334 -0.201
H 1.871 0.494 -1.123
O 0.173 0.886 -4.613
O 2.640 -0.454 1.124
C 0.381 -0.676 -0.110
C -1.555 -1.293 -1.397
H -0.134 1.814 4.670
C 0.742 0.777 -3.552
S 1.265 -0.675 1.419
H 1.734 1.231 -3.389
H 1.151 1.512 1.847
O 0.806 -1.796 2.170
H -0.884 -0.159 3.176
C -0.632 0.747 2.635
H -1.209 -1.888 0.650
N 0.762 0.658 2.224
H -1.583 -0.557 -3.424
SMILES: O=Cc1cccc(S(=O)(=O)NCS)c1

31
C14H16O
O -2.601 -3.359 -1.517
C 0.902 -0.792 -2.754
C -1.560 -0.284 -0.055
C 2.089 2.650 0.734
C -2.317 -1.341 -0.371
C -1.827 -2.492 -1.156
H 1.095 -0.222 -3.651
H -1.941 1.790 0.118
H 0.875 -0.714 2.176
H 3.229 -0.449 1.481
H -0.613 -1.950 -3.617
H -0.530 -0.258 -0.389
H -1.258 0.241 2.654
C 1.214 0.231 1.770
H 1.496 -0.559 -1.878
H -3.361 -1.397 -0.083
H -3.060 0.776 1.028
C 2.541 0.379 1.377
H 2.425 3.598 0.336
H 0.076 3.326 1.028
C 2.981 1.590 0.855
C 0.309 1.284 1.645
C -1.144 1.102 1.993
H -1.511 1.977 2.530
C -2.015 0.893 0.740
H 4.011 1.709 0.551
C -0.352 -2.579 -1.521
C -0.031 -1.742 -2.726
H -0.163 -3.629 -1.740
C 0.764 2.496 1.125
H 0.276 -2.276 -0.683
SMILES: C=CCC(=O)/C=C/CCc1ccccc1

31
C14H16O
O 1.731 1.567 0.764
H -2.308 0.827 1.645
H -0.214 0.248 4.644
C -0.004 -0.245 3.706
H 2.673 -1.226 -0.608
H 0.625 -1.249 1.355
H -0.712 -0.987 3.361
C -1.448 0.946 -0.313
H -1.197 1.994 -0.212
H 0.989 2.067 -1.353
C -1.122 0.269 -1.490
C -2.382 -1.065 0.630
H 2.141 -0.410 -2.756
C -2.061 -1.751 -0.535
C 1.850 0.195 -1.902
C -0.408 0.983 -2.606
H -2.870 -1.579 1.447
C -2.073 0.288 0.739
C -1.434 -1.086 -1.585
C 2.166 -0.271 -0.687
H -0.374 0.337 -3.485
C 1.779 0.365 0.599
H 1.768 0.812 3.354
C 1.084 0.051 2.999
H 1.471 1.945 -3.041
C 1.440 -0.612 1.709
H -2.297 -2.802 -0.630
H -1.182 -1.626 -2.489
C 1.021 1.400 -2.210
H 2.309 -1.268 1.837
H -0.963 1.880 -2.887
SMILES: C=CCC(=O)/C=C\CCc1ccccc1